**Bond lengths and angles (calculated, isolated molecules, atoms numbered as in the SMILES, hydrogens last)**

CO[C@@]1(C(F)(F)B(O)O)NCC[C@@H](F)[C@@H]1[C@H](C)OCc1conn1

bond     length (Å)
C1-O2    1.418
O2-C3    1.422
C3-C4    1.539
C4-F5    1.369
C4-F6    1.391
C4-B7    1.617
B7-O8    1.354
B7-O9    1.345
C3-N10   1.451
N10-C11  1.467
C11-C12  1.513
C12-C13  1.513
C13-F14  1.396
C13-C15  1.535
C15-C16  1.536
C16-C17  1.525
C16-O18  1.424
O18-C19  1.420
C19-C20  1.491
C20:C21  1.356
C21:O22  1.325
O22:N23  1.426
N23:N24  1.255
C15-C3   1.551
N24:C20  1.381

angle       value (degrees)
C1-O2-C3    120.4
O2-C3-C4    110.8
O2-C3-N10   114.3
O2-C3-C15   101.3
C4-C3-N10   105.4
C4-C3-C15   112.8
N10-C3-C15  112.5
C3-C4-F5    108.8
C3-C4-F6    106.9
C3-C4-B7    119.9
F5-C4-F6    105.3
F5-C4-B7    110.8
F6-C4-B7    103.9
C4-B7-O8    119.3

CO[C@@]1(C(F)(F)C#N)CN[C@@](C)(NO)OC1

bond     length (Å)
C1-O2    1.425
O2-C3    1.409
C3-C4    1.531
C4-F5    1.355
C4-F6    1.356
C4-C7    1.482
C7#N8    1.155
C3-C9    1.532
C9-N10   1.452
N10-C11  1.436
C11-C12  1.518
C11-N13  1.445
N13-O14  1.435
C11-O15  1.447
O15-C16  1.409
C16-C3   1.529

angle      value (degrees)
C1-O2-C3   118.2
O2-C3-C4   107.9
O2-C3-C9   105.4
O2-C3-C16  114.9
C4-C3-C9   110.9
C4-C3-C16  109.7
C9-C3-C16  107.9
C3-C4-F5   110.5
C3-C4-F6   110.7
C3-C4-C7   112.1
F5-C4-F6   106.8
F5-C4-C7   108.3
F6-C4-C7   108.3
C4-C7-N8   177.8